A distorted molecule, computed positions (Å) and forces (eV/Å, ±0.009). Atoms in the order of the SMILES, hydrogens last

CSCC(=O)[C@H](O)CN

Energy above the relaxed shape: 3.419 eV

atom x y z Fx Fy Fz
C1 1.765 1.962 1.628 -0.857 2.018 0.987
S2 0.905 2.179 0.044 -0.887 2.222 1.305
C3 1.146 0.589 -0.524 -4.350 0.402 -2.602
C4 0.689 -0.569 0.237 -11.629 8.213 -5.300
O5 1.275 -1.435 0.535 8.707 -10.697 4.594
C6 -0.933 -0.747 0.309 2.804 5.502 1.602
O7 -1.224 -1.826 0.996 -2.332 -4.020 1.341
C8 -1.753 -0.456 -0.939 5.564 3.351 -0.968
N9 -1.253 -1.311 -1.999 0.990 1.433 1.693
H10 1.273 1.165 2.177 0.434 -0.526 -0.107
H11 1.484 2.877 2.312 1.053 -1.417 -1.579
H12 2.846 1.835 1.429 -0.672 0.032 0.595
H13 0.804 0.560 -1.618 0.057 -0.322 1.634
H14 2.091 0.485 -0.551 7.053 -0.893 -0.597
H15 -1.137 0.125 1.032 -0.190 -0.476 -0.949
H16 -0.570 -2.471 1.296 0.571 0.896 -0.789
H17 -2.673 -0.577 -0.655 -5.560 -1.158 1.204
H18 -1.713 0.691 -1.150 0.475 -1.951 0.114
H19 -1.697 -1.150 -2.853 -1.061 -0.402 -1.295
H20 -1.453 -2.145 -1.520 -0.170 -2.209 -0.882

Bond to hydrogen, length, relaxed length, force on H away from its neighbour:
C1–H10 1.086 1.088 0.135
C1–H11 1.176 1.087 -2.272
C1–H12 1.106 1.087 -0.767
C3–H13 1.147 1.089 -1.568
C3–H14 0.951 1.088 7.122
C6–H15 1.151 1.095 -0.923
O7–H16 0.966 0.966 -0.457
C8–H17 0.970 1.094 5.768
C8–H18 1.167 1.091 -1.922
N9–H19 0.976 1.010 1.550
N9–H20 0.982 1.012 1.480